**Reaction enthalpies from bond strengths (computed, gas phase, 298.15 K, bond dissociation enthalpies in kJ/mol, machine-learned potential, ±2 kJ/mol)**

CP(C)CCBr + hydrogen sulfide, S → CP(C)CC(S)Br + hydrogen, [H][H]: ΔH 57.6 kJ/mol
  broken: C-H in CP(C)CCBr 407.0, S-H in hydrogen sulfide, S 380.5
  formed: C-S in CP(C)CC(S)Br 294.5, H-H in hydrogen, [H][H] 435.4

CS(=O)C(Br)CC1CCC1 + hydrogen peroxide, OO → CS(=O)C(Br)CO + hydroxycyclobutane, OC1CCC1: ΔH -220.1 kJ/mol
  broken: C-C in CS(=O)C(Br)CC1CCC1 379.8, O-O in hydrogen peroxide, OO 209.5
  formed: C-O in CS(=O)C(Br)CO 400.5, C-O in hydroxycyclobutane, OC1CCC1 408.9

CSC(Br)CC(C)=O + chloromethane, CCl → 2-butanone, CCC(C)=O + CSC(Cl)Br: ΔH 17.6 kJ/mol
  broken: C-C in CSC(Br)CC(C)=O 325.2, C-Cl in chloromethane, CCl 349.7
  formed: C-C in 2-butanone, CCC(C)=O 353.8, C-Cl in CSC(Cl)Br 303.5

CSCC(Br)C(F)(F)F + hydrogen chloride, Cl → chloromethane, CCl + FC(F)(F)C(Br)CS: ΔH 21.1 kJ/mol
  broken: C-S in CSCC(Br)C(F)(F)F 308.2, Cl-H in hydrogen chloride, Cl 431.1
  formed: C-Cl in chloromethane, CCl 349.7, S-H in FC(F)(F)C(Br)CS 368.5

CSCCBr + methane, C → CCCSC + hydrogen bromide, Br: ΔH -2.6 kJ/mol
  broken: C-Br in CSCCBr 294.4, C-H in methane, C 438.0
  formed: C-C in CCCSC 370.3, Br-H in hydrogen bromide, Br 364.7